## Reaction thermochemistry (computed, isolated molecules, 298.15 K, ±1.7 to 3 kJ/mol)

| reaction | ΔH (kJ/mol) |
| --- | --- |
| ClC1COO1 + ClCl → ClC1(Cl)COO1 + Cl | -113.8 |
| ClC1COO1 + ClCl → ClC1OOC1Cl + Cl | -127.0 |
| ClC1COO1 + O → OC1COO1 + Cl | -11.8 |
| ClC1COO1 → c1coo1 + Cl | 71.0 |
| CC(C)(C)c1ncc(C(=O)O)cn1 + CO → COC(=O)c1cnc(C(C)(C)C)nc1 + O | -23.1 |
| CC(C)(C)c1ncc(C(=O)O)cn1 + ClCl → CC(C)(C)c1ncc(C(=O)O)c(Cl)n1 + Cl | -111.0 |
| CC(C)(C)c1ncc(C(=O)O)cn1 + CN → CNC(=O)c1cnc(C(C)(C)C)nc1 + O | -25.4 |
| CC(C)(C)c1ncc(C(=O)O)cn1 → CC(C)(C)c1ncccn1 + O=C=O | -21.9 |
| N#Cc1cc(C(=O)O)[nH]n1 + C → Cc1cc(C#N)n[nH]1 + O=CO | 29.8 |
| N#Cc1cc(C(=O)O)[nH]n1 + ClCl → N#Cc1n[nH]c(C(=O)O)c1Cl + Cl | -95.9 |
| N#Cc1cc(C(=O)O)[nH]n1 → N#Cc1cc[nH]n1 + O=C=O | -21.4 |